Conformers (computed, isolated molecules, atoms numbered as in the SMILES, hydrogens last, machine-learned potential, ±0.1 kcal/mol)

CN(C)/C=C\CCC(=O)O:

conformer,shape,relative energy (kcal/mol)
1,C1-N2-C4-C5 -152°; C4-C5-C6-C7 -90°; C5-C6-C7-C8 -180°; C6-C7-C8-O9 -7°; C7-C8-O10-H23 179°,0.00
2,C1-N2-C4-C5 151°; C4-C5-C6-C7 91°; C5-C6-C7-C8 65°; C6-C7-C8-O9 18°; C7-C8-O10-H23 -178°,0.13
3,C1-N2-C4-C5 -179°; C4-C5-C6-C7 54°; C5-C6-C7-C8 -171°; C6-C7-C8-O9 17°; C7-C8-O10-H23 -178°,0.24
4,C1-N2-C4-C5 -75°; C4-C5-C6-C7 -28°; C5-C6-C7-C8 -60°; C6-C7-C8-O9 -89°; C7-C8-O10-H23 -8°,0.30
5,C1-N2-C4-C5 179°; C4-C5-C6-C7 56°; C5-C6-C7-C8 69°; C6-C7-C8-O9 15°; C7-C8-O10-H23 -178°,0.50

CN(C)/C=C/CCCO:

conformer,shape,relative energy (kcal/mol)
1,C1-N2-C4-C5 -9°; C4-C5-C6-C7 115°; C5-C6-C7-C8 -63°; C6-C7-C8-O9 74°; C7-C8-O9-H24 -58°,0.00
2,C1-N2-C4-C5 -145°; C4-C5-C6-C7 -125°; C5-C6-C7-C8 52°; C6-C7-C8-O9 55°; C7-C8-O9-H24 -73°,0.67
3,C1-N2-C4-C5 9°; C4-C5-C6-C7 117°; C5-C6-C7-C8 -66°; C6-C7-C8-O9 -61°; C7-C8-O9-H24 -63°,0.94
4,C1-N2-C4-C5 -9°; C4-C5-C6-C7 -124°; C5-C6-C7-C8 179°; C6-C7-C8-O9 -63°; C7-C8-O9-H24 -63°,1.41
5,C1-N2-C4-C5 -8°; C4-C5-C6-C7 113°; C5-C6-C7-C8 178°; C6-C7-C8-O9 -179°; C7-C8-O9-H24 -60°,1.53

CN(C)/C=C\CCCl:

conformer,shape,relative energy (kcal/mol)
1,C1-N2-C4-C5 -12°; C4-C5-C6-C7 -90°; C5-C6-C7-Cl8 -179°,0.00
2,C1-N2-C4-C5 -8°; C4-C5-C6-C7 -110°; C5-C6-C7-Cl8 69°,0.65
3,C1-N2-C4-C5 35°; C4-C5-C6-C7 127°; C5-C6-C7-Cl8 178°,1.85

CN(C)/C=C/CCF:

conformer,shape,relative energy (kcal/mol)
1,C1-N2-C4-C5 145°; C4-C5-C6-C7 -107°; C5-C6-C7-F8 -176°,0.00
2,C1-N2-C4-C5 -146°; C4-C5-C6-C7 -116°; C5-C6-C7-F8 -176°,0.06
3,C1-N2-C4-C5 -9°; C4-C5-C6-C7 -117°; C5-C6-C7-F8 66°,0.57
4,C1-N2-C4-C5 8°; C4-C5-C6-C7 -7°; C5-C6-C7-F8 67°,1.37

CN(C)/C=C/CS:

conformer,shape,relative energy (kcal/mol)
1,C1-N2-C4-C5 -146°; C4-C5-C6-S7 -120°; C5-C6-S7-H18 54°,0.00
2,C1-N2-C4-C5 -147°; C4-C5-C6-S7 -113°; C5-C6-S7-H18 -164°,0.69
3,C1-N2-C4-C5 -146°; C4-C5-C6-S7 107°; C5-C6-S7-H18 167°,0.71
4,C1-N2-C4-C5 8°; C4-C5-C6-S7 -109°; C5-C6-S7-H18 -61°,1.00

CN(C)/C=C/C[S@](C)=O:

conformer,shape,relative energy (kcal/mol)
1,C1-N2-C4-C5 -9°; C4-C5-C6-S7 107°; C5-C6-S7-C8 -72°,0.00
2,C1-N2-C4-C5 146°; C4-C5-C6-S7 -113°; C5-C6-S7-C8 62°,0.02
3,C1-N2-C4-C5 -9°; C4-C5-C6-S7 -95°; C5-C6-S7-C8 -64°,0.39
4,C1-N2-C4-C5 -10°; C4-C5-C6-S7 -87°; C5-C6-S7-C8 179°,0.44